# Geometry, computed (gas phase, Å, at the energy minimum)

21
C6H10N2O3
N 1.030 -1.288 1.188
C 1.283 -0.055 0.374
C -2.470 0.436 0.845
C -0.400 0.171 -1.327
H 1.802 -1.598 -1.062
N 0.875 0.016 -2.025
O 1.935 -1.672 1.905
C 1.801 -0.508 -1.022
O -0.655 0.839 2.338
H 2.001 0.514 0.950
H -2.582 -0.567 0.433
H -3.087 0.542 1.731
O -0.037 -1.865 1.024
H -2.785 1.143 0.077
H 1.195 0.928 -2.325
C -1.028 0.656 1.201
H 2.815 -0.164 -1.208
H 0.260 1.746 -0.041
H -1.058 0.840 -1.876
H -0.879 -0.804 -1.246
C -0.015 0.691 0.065

Structure: CC(=O)[C@@H]1CNC[C@@H]1[N+](=O)[O-]

21
C6H10N2O3
O 0.161 1.429 1.974
H 1.671 -0.076 -0.120
C 0.464 1.413 0.803
N 0.745 -2.304 0.741
N -1.512 -0.135 -0.825
O 1.544 -2.458 -0.172
H -0.177 -0.812 1.844
C -0.055 -1.038 0.791
H 1.592 2.557 -0.636
C -1.395 -1.288 0.066
H -0.121 2.953 -0.542
H -0.096 1.065 -1.830
O 0.498 -3.132 1.602
H 0.958 3.480 0.757
H -2.160 -0.313 -1.580
C 0.754 2.683 0.049
C 0.606 0.105 0.028
C -0.155 0.119 -1.297
H -1.335 -2.240 -0.474
H -2.229 -1.334 0.761
H 0.240 -0.675 -1.942

Structure: CC(=O)[C@@H]1CNC[C@H]1[N+](=O)[O-]

11
C6H4O
C -1.269 -0.305 0.258
C 2.333 -0.962 0.246
H -0.066 -1.890 0.906
C -1.502 2.070 -0.847
O 3.340 -1.509 0.414
H -1.604 3.029 -1.290
H 1.236 0.638 -0.417
C -1.398 0.978 -0.340
C 1.186 -0.334 0.053
C -0.081 -0.913 0.443
H -2.174 -0.804 0.573

Structure: C#C/C=C\C=C=O

30
C8H18N2OS
H 1.030 -1.002 -0.616
C 1.643 0.524 2.570
H -0.596 1.263 -3.107
C -0.770 0.013 -1.315
H -1.393 -1.546 0.078
H -0.144 3.077 -0.080
H 0.732 -2.043 1.377
H -1.426 -0.260 -3.351
H -0.295 2.595 -1.620
S 2.651 -0.968 2.384
N 0.988 0.972 1.373
H 1.516 1.402 0.630
H 0.638 -1.276 -2.312
C 0.644 -0.528 -1.518
H -1.694 -1.904 -1.629
C -0.307 0.676 1.102
C 1.347 -2.205 2.258
O -1.037 0.078 1.878
H 1.334 0.266 -1.804
H -2.722 -0.760 -0.759
C -1.698 -1.118 -0.874
H 2.326 1.292 2.925
H -2.257 1.054 -2.519
N 0.004 2.293 -0.703
H 0.877 0.346 3.321
H 1.841 -3.170 2.179
H -1.856 1.406 -0.104
H 0.718 -2.187 3.145
C -0.803 1.152 -0.262
C -1.291 0.561 -2.647

Structure: CSCNC(=O)[C@@H](N)C(C)(C)C

17
C4H10BrNSi
Br -0.329 -2.779 2.962
C -1.174 -0.440 -1.043
C -0.703 -1.804 1.392
H -1.744 -1.795 1.121
H 0.585 1.919 1.540
Si 0.683 2.134 0.084
H 1.761 3.100 -0.208
H -0.595 2.681 -0.411
C 1.090 0.496 -0.780
H 1.305 -1.288 1.071
H 1.147 0.654 -1.860
H -1.800 0.197 -0.405
C 0.291 -1.237 0.694
H -1.652 -1.414 -1.128
H -1.118 0.007 -2.033
N 0.165 -0.608 -0.527
H 2.087 0.178 -0.468

Structure: CN(/C=C/Br)C[SiH3]

29
C12H8F3N5O
C -1.086 -0.277 -0.579
N 0.667 -1.076 2.160
O 1.364 1.012 2.243
N 2.479 0.227 2.529
C 2.848 -2.194 2.683
C -0.419 0.648 -2.727
H 0.041 1.674 -4.569
H -0.365 -2.265 -0.307
N -1.067 2.874 -3.310
H -2.175 3.847 -1.859
C 1.997 -0.978 2.463
N 0.240 -0.482 -3.097
F 4.106 -1.867 2.935
C 0.338 0.174 2.040
H -0.855 1.741 1.286
C 0.229 -1.465 -2.227
F 2.386 -2.909 3.707
C -0.415 -1.409 -0.966
C -0.455 1.753 -3.609
F 2.824 -2.973 1.601
H -1.890 -1.138 1.190
H -2.755 0.292 0.606
H -1.550 0.864 2.643
C -1.771 -0.150 0.749
C -1.674 2.917 -2.095
C -1.085 0.807 -1.499
C -0.991 0.750 1.713
N -1.722 1.971 -1.189
H 0.755 -2.368 -2.513

Structure: FC(F)(F)c1noc(CCc2ccnc3cncnc23)n1